# Computed electron affinities of radicals (isolated molecules, 298.15 K, machine-learned potential, ±0.5 kcal/mol)

radical: anion, electron affinity (kcal/mol)
CCN=C([CH]C#N)OC: CCN=C([CH-]C#N)OC, 56.3
CN=C(C[O])OC: CN=C(C[O-])OC, 51.1
COC(C)=NCB([O])O: COC(C)=NCB([O-])O, 73.0
COC(C)=N[CH]C(N)=O: COC(C)=N[CH-]C(N)=O, 32.3
COC(C)=NCC([NH])=O: COC(C)=NCC([NH-])=O, 69.4
COC(C)=NC[CH]C#N: COC(C)=NC[CH-]C#N, 38.1
COC(C)=NCC[NH]: COC(C)=NCC[NH-], 18.9